Bonds broken and formed, computed (isolated molecules, 298.15 K, bond dissociation enthalpies in kJ/mol, machine-learned potential, ±2 kJ/mol)

CN(C)c1cc(CN)n[nH]1 + CCl → CCN + CN(C)c1cc(Cl)n[nH]1; broken C-C in CN(C)c1cc(CN)n[nH]1 420.6, C-Cl in CCl 349.7; formed C-C in CCN 345.1, C-Cl in CN(C)c1cc(Cl)n[nH]1 416.8; ΔH 770.3 - 761.9 = 8.4 kJ/mol